Calculated heats of reaction (isolated molecules, 298.15 K, ±0.5 kcal/mol)

| reaction | ΔH (kcal/mol) | Gibbs energy of reaction (kcal/mol) |
| --- | --- | --- |
| N#Cc1ccc[nH]1 + C ⇌ C#N + Cc1ccc[nH]1 | 9.1 | 8.2 |
| COC1(C=O)CCCC1 + C#N ⇌ COC1(C(O)C#N)CCCC1 | -15.3 | -3.6 |
| CSCC(N)C#N + C ⇌ CC#N + CSCCN | 2.4 | 0.9 |